Relaxed molecules: calculated positions (Å); atoms in the order of the SMILES, hydrogens last

## C[Si](C)(C)[C@H]1O[C@@H]1CCO

Bonds of each atom but hydrogen, with their lengths:
C1: Si2 1.863, H11 1.090, H12 1.090, H13 1.091
Si2: C1 1.863, C3 1.864, C4 1.867, C5 1.876
C3: Si2 1.864, H14 1.090, H15 1.091, H16 1.091
C4: Si2 1.867, H17 1.091, H18 1.092, H19 1.090
C5: Si2 1.876, O6 1.468, C7 1.472, H20 1.087
O6: C5 1.468, C7 1.432
C7: C5 1.472, O6 1.432, C8 1.507, H21 1.086
C8: C7 1.507, C9 1.521, H22 1.092, H23 1.093
C9: C8 1.521, O10 1.413, H24 1.089, H25 1.094
O10: C9 1.413, H26 0.964

| atom | x (Å) | y (Å) | z (Å) |
| --- | --- | --- | --- |
| C1 | -1.269 | -2.020 | -1.151 |
| Si2 | -1.490 | -0.286 | -0.506 |
| C3 | -2.793 | -0.246 | 0.826 |
| C4 | -1.916 | 0.899 | -1.884 |
| C5 | 0.125 | 0.270 | 0.271 |
| O6 | 0.701 | -0.694 | 1.217 |
| C7 | 1.412 | -0.395 | 0.011 |
| C8 | 2.750 | 0.284 | 0.156 |
| C9 | 2.825 | 1.339 | 1.249 |
| O10 | 2.676 | 0.793 | 2.544 |
| H11 | -0.865 | -2.668 | -0.373 |
| H12 | -0.597 | -2.054 | -2.009 |
| H13 | -2.228 | -2.434 | -1.466 |
| H14 | -2.505 | -0.887 | 1.659 |
| H15 | -2.933 | 0.764 | 1.213 |
| H16 | -3.756 | -0.594 | 0.449 |
| H17 | -2.876 | 0.641 | -2.334 |
| H18 | -1.991 | 1.924 | -1.516 |
| H19 | -1.163 | 0.880 | -2.672 |
| H20 | 0.195 | 1.288 | 0.647 |
| H21 | 1.405 | -1.221 | -0.694 |
| H22 | 3.504 | -0.479 | 0.361 |
| H23 | 3.003 | 0.739 | -0.805 |
| H24 | 3.806 | 1.810 | 1.222 |
| H25 | 2.086 | 2.126 | 1.070 |
| H26 | 1.901 | 0.220 | 2.509 |

## SCCc1ccc(Cl)cc1

Bonds of each atom but hydrogen, with their lengths:
S1: C2 1.812, H11 1.337
C2: S1 1.812, C3 1.527, H12 1.090, H13 1.089
C3: C2 1.527, C4 1.504, H14 1.093, H15 1.090
C4: C3 1.504, C5 1.394, C10 1.397
C5: C4 1.394, C6 1.391, H16 1.081
C6: C5 1.391, C7 1.386, H17 1.080
C7: C6 1.386, Cl8 1.732, C9 1.390
Cl8: C7 1.732
C9: C7 1.390, C10 1.388, H18 1.079
C10: C4 1.397, C9 1.388, H19 1.083

| atom | x (Å) | y (Å) | z (Å) |
| --- | --- | --- | --- |
| S1 | 0.567 | -0.632 | -2.948 |
| C2 | 0.903 | 0.947 | -2.124 |
| C3 | 1.437 | 0.807 | -0.700 |
| C4 | 0.425 | 0.211 | 0.239 |
| C5 | 0.508 | -1.121 | 0.641 |
| C6 | -0.452 | -1.681 | 1.478 |
| C7 | -1.509 | -0.897 | 1.913 |
| Cl8 | -2.708 | -1.583 | 2.958 |
| C9 | -1.619 | 0.434 | 1.528 |
| C10 | -0.650 | 0.977 | 0.695 |
| H11 | -0.372 | -1.053 | -2.094 |
| H12 | 1.645 | 1.434 | -2.756 |
| H13 | 0.002 | 1.558 | -2.139 |
| H14 | 1.720 | 1.801 | -0.344 |
| H15 | 2.337 | 0.193 | -0.714 |
| H16 | 1.332 | -1.730 | 0.296 |
| H17 | -0.383 | -2.712 | 1.791 |
| H18 | -2.446 | 1.030 | 1.882 |
| H19 | -0.730 | 2.016 | 0.400 |